A distorted molecule: computed positions (bohr) and forces (hartree/bohr, ±0.00018); atoms in the order of the SMILES, hydrogens last

## CC[C@H]1CCOC1=O

Energy above the relaxed shape: 0.1202 hartree

18
positions, forces
C -3.436 -2.386 1.474 -0.1755 0.0342 -0.2874
C -1.734 -1.948 -0.908 -0.0637 0.1211 0.0076
C -0.177 0.687 -0.674 -0.0437 -0.0562 0.0059
C 1.644 0.656 1.558 0.0003 -0.0687 -0.0045
C 3.604 2.481 0.538 0.0141 -0.0519 0.0471
O 3.480 2.067 -2.042 0.0897 0.0383 -0.0334
C 1.433 1.167 -2.936 -0.0615 -0.0327 -0.0439
O 0.928 0.787 -5.195 0.0190 0.0121 0.0531
H -4.884 -0.603 1.313 0.0346 -0.0447 0.0177
H -2.613 -2.534 2.918 0.1166 -0.0250 0.2164
H -4.677 -4.128 0.766 0.0252 0.0336 0.0320
H -0.681 -3.377 -1.436 0.0659 -0.0728 -0.0144
H -2.894 -1.614 -2.682 0.0031 -0.0051 0.0247
H -1.524 2.282 -0.602 0.0017 -0.0075 0.0051
H 0.693 1.027 3.319 0.0032 0.0103 0.0063
H 2.418 -1.675 1.858 -0.0155 0.0716 -0.0132
H 5.459 1.946 1.386 -0.0083 0.0107 -0.0196
H 3.128 4.325 1.066 -0.0052 0.0327 0.0004

Bond to hydrogen, length, relaxed length, force on H away from its neighbour:
C1–H9 2.303 2.059 -0.0576
C1–H10 1.669 2.061 0.2470
C1–H11 2.253 2.057 -0.0499
C2–H12 1.852 2.066 0.0978
C2–H13 2.146 2.061 -0.0229
C3–H14 2.089 2.072 -0.0066
C4–H15 2.035 2.053 0.0058
C4–H16 2.474 2.062 -0.0739
C5–H17 2.109 2.052 -0.0179
C5–H18 1.976 2.060 0.0319